Geometry and vibrations (calculated, isolated molecules, Å, at the energy minimum)

**CCO[C@@H]1C[C@@](C(=O)N(C(=O)O)c2cc[nH]n2)(C(F)(F)F)O[C@@H]1N, C12H15F3N4O5**

Vibrational wavenumbers, cm⁻¹: 12, 27, 47, 53, 67, 71, 74, 111, 125, 142, 144, 161, 185, 192, 199, 253, 265, 277, 280, 292, 315, 338, 351, 362, 370, 404, 426, 438, 448, 476, 484, 514, 552, 556, 586, 622, 652, 662, 698, 699, 738, 754, 770, 777, 791, 805, 830, 845, 865, 870, 886, 923, 945, 955, 996, 1015, 1050, 1058, 1077, 1086, 1111, 1117, 1127, 1151, 1157, 1168, 1191, 1196, 1211, 1239, 1246, 1256, 1267, 1283, 1289, 1310, 1326, 1333, 1343, 1367, 1386, 1410, 1415, 1427, 1452, 1463, 1494, 1496, 1503, 1511, 1525, 1535, 1588, 1668, 1799, 1841, 3018, 3047, 3062, 3085, 3087, 3107, 3128, 3133, 3170, 3271, 3313, 3514, 3606, 3672, 3698
Zero-point energy: 8.002 eV
Entropy at 298.15 K (vibrations below 60 cm^-1 counted as 60): 651.8 J/(mol K)
Rotational constants (GHz): 0.347, 0.217, 0.164

39
CCO[C@@H]1C[C@@](C(=O)N(C(=O)O)c2cc[nH]n2)(C(F)(F)F)O[C@@H]1N
H -0.956 1.759 0.611
F -0.517 -2.934 -1.949
C 0.188 -0.080 -1.888
O 1.259 1.561 1.594
N 1.570 -2.471 2.592
H -2.517 -0.230 -0.060
H -0.746 2.597 -2.928
H 0.302 -0.787 -2.710
H 4.462 -1.626 3.823
C 1.530 -1.150 2.500
C -0.633 -2.883 -0.608
C 2.702 -0.532 2.984
C 3.479 -1.593 3.389
H -1.731 4.794 -2.232
H -2.510 2.484 -2.741
C 0.346 0.778 1.608
H 1.073 1.612 -1.270
H 2.017 0.676 -2.224
O -0.932 1.069 1.293
O -1.400 -2.031 2.044
C -0.670 -1.409 -0.161
N 0.381 -0.546 1.971
C -0.648 -1.380 1.389
H -1.774 0.312 -2.729
C -1.285 0.337 -1.754
N 1.074 1.007 -2.083
H -0.632 4.168 -1.002
C -1.889 -0.703 -0.806
F -1.746 -3.538 -0.290
F 0.400 -3.534 -0.096
H -2.382 4.034 -0.777
O -1.411 1.646 -1.217
H 2.934 0.514 3.007
C -1.567 2.660 -2.213
N 2.775 -2.715 3.138
O 0.480 -0.775 -0.650
H -2.490 -1.420 -1.358
C -1.579 3.994 -1.510
H 3.039 -3.665 3.312

**CCO[C@@H]1C[C@](C(=O)N(C(=O)O)c2cc[nH]n2)(C(F)(F)F)O[C@@H]1N, C12H15F3N4O5**

Vibrational wavenumbers, cm⁻¹: 23, 33, 36, 58, 65, 70, 84, 95, 114, 122, 137, 150, 159, 186, 216, 246, 247, 259, 278, 293, 326, 354, 360, 380, 408, 424, 458, 471, 486, 498, 518, 528, 573, 592, 601, 638, 662, 687, 730, 737, 740, 767, 773, 787, 813, 822, 831, 875, 886, 891, 914, 923, 940, 952, 962, 1017, 1054, 1076, 1083, 1090, 1096, 1122, 1147, 1155, 1171, 1186, 1190, 1218, 1223, 1228, 1233, 1246, 1260, 1294, 1313, 1317, 1341, 1355, 1363, 1376, 1389, 1411, 1417, 1450, 1455, 1491, 1493, 1503, 1507, 1510, 1528, 1528, 1579, 1658, 1695, 1870, 3002, 3019, 3050, 3066, 3074, 3109, 3131, 3136, 3164, 3272, 3273, 3293, 3525, 3620, 3686
Zero-point energy: 8.012 eV
Entropy at 298.15 K (vibrations below 60 cm^-1 counted as 60): 652.7 J/(mol K)
Rotational constants (GHz): 0.361, 0.173, 0.160

39
CCO[C@@H]1C[C@](C(=O)N(C(=O)O)c2cc[nH]n2)(C(F)(F)F)O[C@@H]1N
H 1.666 -1.547 -4.064
O 2.196 -4.243 0.001
C 0.712 -2.603 -1.379
H 1.513 5.067 0.130
H 0.797 0.331 -0.946
O 0.265 2.791 0.477
H 0.324 -3.669 -4.423
C 0.517 -3.226 -3.463
F -2.335 -2.304 -0.746
C 0.916 5.000 1.037
H -0.082 5.380 0.826
N 1.244 -2.092 -3.336
H -2.833 2.006 2.313
C -0.114 0.639 -0.443
H 1.840 3.182 1.743
H -0.711 1.245 -1.125
N 0.678 -2.529 0.037
H -0.427 -4.451 -1.892
H 0.986 -2.738 2.297
N 1.391 -1.698 -2.067
F -3.040 -0.297 -1.070
O -0.025 -1.555 1.958
N -1.981 2.259 1.835
H 1.018 1.093 1.348
C 1.562 -3.491 0.678
C 0.121 1.442 0.827
C -0.075 -1.615 0.737
H 1.371 5.629 1.800
H 0.226 3.497 2.416
F -1.426 -1.040 -2.246
C 0.842 3.573 1.518
C -1.950 -1.052 -1.018
O -1.779 0.017 1.053
C -0.969 -0.525 0.052
O 1.589 -3.459 1.990
C 0.149 -3.598 -2.194
C -1.123 1.138 1.708
H -0.845 0.785 2.698
H -2.208 2.656 0.934

**CCO[C@@H]1C[C@](C(=O)N(C(=O)O)c2cc[nH]n2)(C(F)(F)F)O[C@H]1N, C12H15F3N4O5**

Vibrational wavenumbers, cm⁻¹: 17, 25, 30, 34, 46, 62, 83, 99, 105, 110, 120, 151, 176, 180, 192, 213, 240, 267, 303, 309, 328, 352, 364, 372, 398, 418, 429, 453, 463, 496, 507, 537, 547, 564, 580, 611, 631, 662, 681, 694, 719, 750, 768, 783, 793, 798, 808, 855, 866, 870, 910, 932, 944, 970, 998, 1031, 1060, 1061, 1094, 1101, 1114, 1117, 1129, 1147, 1160, 1182, 1199, 1214, 1221, 1228, 1233, 1242, 1253, 1287, 1323, 1332, 1339, 1347, 1354, 1360, 1392, 1411, 1413, 1426, 1441, 1466, 1487, 1497, 1498, 1504, 1519, 1521, 1573, 1669, 1788, 1802, 3042, 3046, 3076, 3087, 3101, 3103, 3120, 3132, 3161, 3269, 3289, 3511, 3603, 3686, 3801
Zero-point energy: 8.008 eV
Entropy at 298.15 K (vibrations below 60 cm^-1 counted as 60): 660.3 J/(mol K)
Rotational constants (GHz): 0.417, 0.170, 0.139

39
CCO[C@@H]1C[C@](C(=O)N(C(=O)O)c2cc[nH]n2)(C(F)(F)F)O[C@H]1N
N -1.893 -2.022 -0.287
H -0.798 -3.743 -1.971
C -0.507 -1.926 0.012
F 1.938 -2.234 1.597
H 0.669 -4.592 -2.472
H -0.627 -3.855 -4.457
H -0.284 6.120 2.834
O 1.947 1.830 1.322
F 3.270 -0.557 1.450
C -0.363 5.078 2.584
C 0.165 -3.627 -2.474
H -2.427 -2.251 0.540
O -2.383 2.307 0.248
C 1.412 -0.624 -0.746
C -0.027 -3.139 -3.896
C -0.111 4.393 1.419
H -2.226 -1.140 -0.654
C -0.398 3.057 1.749
H -0.273 -1.169 -1.989
H -1.019 4.306 4.447
N -0.283 1.909 0.922
N -0.791 2.910 3.004
C 2.008 -0.899 1.693
F 1.720 -0.574 2.951
H -2.976 2.117 -0.487
C 0.358 -1.618 -1.222
N -0.761 4.156 3.490
O 1.012 -2.764 -1.719
O -1.113 0.926 -0.983
H -0.542 -2.180 -3.926
H 0.936 -3.030 -4.391
H -0.168 -2.860 0.460
H 1.435 0.264 -1.369
O -0.246 -0.853 0.953
C -1.252 1.637 -0.018
H 2.391 -1.095 -0.772
H 0.240 4.784 0.483
C 0.964 1.233 0.978
C 1.004 -0.276 0.700

**CCCNC(=O)OCOC, C6H13NO3**

Vibrational wavenumbers, cm⁻¹: 29, 45, 58, 98, 105, 134, 204, 221, 243, 294, 356, 406, 426, 455, 505, 617, 692, 774, 792, 873, 885, 957, 972, 986, 1051, 1115, 1128, 1159, 1179, 1186, 1214, 1252, 1267, 1295, 1326, 1353, 1387, 1405, 1423, 1442, 1481, 1484, 1494, 1498, 1509, 1514, 1516, 1519, 1560, 1788, 3030, 3034, 3044, 3058, 3072, 3086, 3099, 3109, 3120, 3123, 3154, 3164, 3666
Zero-point energy: 5.420 eV
Entropy at 298.15 K (vibrations below 60 cm^-1 counted as 60): 452.7 J/(mol K)
Rotational constants (GHz): 3.516, 0.573, 0.544

23
CCCNC(=O)OCOC
H 2.683 0.531 -0.749
C -2.164 -0.760 1.663
H -2.583 -1.063 0.703
H 0.708 2.972 -0.654
H 1.785 1.259 -2.957
H 0.154 1.172 -2.321
O -0.942 -0.059 1.416
H 1.054 0.980 0.927
C 1.189 1.387 -2.052
H 1.585 -0.648 -1.465
C 1.322 2.813 -1.541
H -1.825 -3.223 0.975
H 2.357 3.040 -1.279
O -1.979 -1.833 2.510
C 1.646 0.349 -1.035
C -0.323 -0.318 0.234
C -1.322 -2.933 1.899
H 1.003 3.534 -2.292
H -0.282 -2.695 1.673
N 0.852 0.343 0.178
H -2.801 -0.054 2.185
H -1.357 -3.749 2.613
O -0.759 -1.044 -0.632

**CC(=O)CCOCOCc1ccc(F)cc1, C12H15FO3**

Vibrational wavenumbers, cm⁻¹: 15, 24, 40, 62, 80, 95, 115, 136, 168, 199, 245, 312, 324, 346, 391, 418, 422, 426, 472, 475, 505, 579, 596, 613, 643, 716, 758, 776, 831, 833, 845, 862, 923, 940, 961, 961, 981, 1011, 1020, 1035, 1049, 1087, 1102, 1114, 1160, 1176, 1189, 1215, 1236, 1238, 1264, 1287, 1318, 1321, 1338, 1357, 1380, 1395, 1403, 1415, 1442, 1449, 1453, 1471, 1486, 1499, 1506, 1519, 1553, 1646, 1660, 1778, 3026, 3039, 3044, 3045, 3053, 3092, 3095, 3116, 3120, 3121, 3164, 3183, 3191, 3216, 3218
Zero-point energy: 6.905 eV
Entropy at 298.15 K (vibrations below 60 cm^-1 counted as 60): 532.3 J/(mol K)
Rotational constants (GHz): 1.331, 0.220, 0.207

31
CC(=O)CCOCOCc1ccc(F)cc1
C 2.047 3.186 1.386
C 3.728 1.440 1.349
H 0.235 2.753 0.330
O -0.595 0.153 -0.083
C -2.846 -1.139 -1.086
C -1.900 -2.327 -1.075
H 4.703 1.091 1.655
H 3.192 -0.333 0.272
H 1.144 -0.706 -0.811
C 0.704 0.281 -0.651
H -1.045 -2.140 -1.726
F 4.100 3.454 2.493
H -1.090 -3.769 0.296
H 1.750 4.170 1.718
C -1.437 -2.739 0.313
C 2.876 0.657 0.575
O -0.329 -1.992 0.797
C 1.217 2.393 0.609
C 3.292 2.691 1.739
H -2.460 -3.156 -1.519
O -3.552 -0.887 -0.136
H -1.944 0.164 -2.494
C -2.900 -0.342 -2.359
H -1.599 -0.532 1.502
C 1.622 1.124 0.193
H -2.273 -2.658 1.011
H -3.048 -1.003 -3.213
H 0.545 0.749 -1.622
H 0.169 -0.321 1.768
C -0.605 -0.651 1.075
H -3.700 0.390 -2.308

**CC(=O)OC/C=C/C(=O)CC(C)C, C10H16O3**

Vibrational wavenumbers, cm⁻¹: 22, 32, 43, 52, 56, 99, 136, 140, 166, 204, 230, 237, 245, 265, 314, 346, 410, 419, 446, 545, 565, 605, 647, 735, 775, 848, 901, 911, 934, 946, 972, 982, 994, 995, 1025, 1044, 1074, 1082, 1124, 1131, 1178, 1208, 1256, 1271, 1284, 1290, 1318, 1342, 1372, 1401, 1405, 1411, 1422, 1425, 1451, 1482, 1488, 1495, 1497, 1501, 1512, 1521, 1697, 1758, 1807, 3006, 3025, 3027, 3039, 3048, 3055, 3068, 3085, 3096, 3102, 3110, 3130, 3143, 3165, 3184, 3195
Zero-point energy: 6.693 eV
Entropy at 298.15 K (vibrations below 60 cm^-1 counted as 60): 529.4 J/(mol K)
Rotational constants (GHz): 1.940, 0.245, 0.225

29
CC(=O)OC/C=C/C(=O)CC(C)C
H 0.339 -0.582 -0.700
O 1.927 -2.399 -1.034
H -2.058 1.412 2.782
C -1.804 2.600 0.985
C -2.657 3.430 0.034
H -2.048 3.905 -0.735
H 1.747 -2.760 -3.558
C -2.663 1.983 2.082
C 2.481 -2.077 0.242
H -0.586 1.953 -0.687
H 3.537 -1.828 0.129
C -1.051 1.529 0.211
C 2.564 -3.390 -1.690
H 2.431 -2.952 0.892
C 0.056 0.843 0.976
H -1.740 0.760 -0.157
C 1.897 -3.681 -3.000
H 0.919 -4.120 -2.812
C 1.735 -0.938 0.836
H 2.070 -0.613 1.815
C 0.711 -0.295 0.274
O 0.411 1.207 2.079
O 3.530 -3.956 -1.251
H -1.063 3.250 1.455
H -3.414 1.319 1.647
H 2.507 -4.375 -3.566
H -3.190 4.213 0.574
H -3.188 2.758 2.640
H -3.401 2.805 -0.464